## Computed reaction thermochemistry (gas phase, 298.15 K, ±2 kJ/mol)

| reaction | reaction enthalpy (kJ/mol) |
| --- | --- |
| CC(=O)[SiH2]COCCl + Cl → COC[SiH2]C(C)=O + ClCl | 135 |